Distorted molecules: calculated positions (Å), displacements from the relaxed shape (Å), forces (eV/Å, ±0.009) and work on the way back, half of force times distance (eV); atoms in the order of the SMILES, hydrogens last

CC(=O)CC(=O)C(=O)Cc1ccccc1:

{"atoms": ["C", "C", "O", "C", "C", "O", "C", "O", "C", "C", "C", "C", "C", "C", "C", "H", "H", "H", "H", "H", "H", "H", "H", "H", "H", "H", "H"],
 "positions": [[3.957, 1.845, -1.645], [3.205, 1.343, -0.436], [3.209, 1.948, 0.597], [2.61, -0.01, -0.488], [1.475, -0.112, 0.498], [1.435, -0.89, 1.356], [0.329, 0.853, 0.212], [0.342, 1.585, -0.747], [-0.79, 0.797, 1.248], [-1.771, -0.199, 0.834], [-2.689, 0.048, -0.237], [-3.63, -0.934, -0.639], [-3.672, -2.158, -0.012], [-2.734, -2.425, 1.008], [-1.813, -1.467, 1.394], [4.561, 1.112, -2.12], [4.475, 2.773, -1.446], [3.166, 2.092, -2.417], [2.254, -0.194, -1.507], [3.301, -0.782, -0.306], [-0.425, 0.599, 2.228], [-1.292, 1.825, 1.233], [-2.688, 1.029, -0.714], [-4.349, -0.714, -1.396], [-4.375, -2.888, -0.324], [-2.76, -3.421, 1.491], [-1.113, -1.662, 2.195]],
 "displacements": [[0.039, -0.019, 0.02], [-0.034, -0.01, -0.007], [0.012, -0.029, -0.01], [0.022, 0.009, 0.032], [0.01, 0.002, 0.02], [0.001, 0.0, -0.046], [0.022, -0.016, -0.031], [0.012, 0.015, -0.004], [0.037, -0.045, 0.015], [0.052, 0.019, 0.019], [0.032, 0.002, -0.018], [0.001, -0.01, -0.014], [-0.025, 0.01, -0.007], [0.012, 0.014, -0.012], [0.022, 0.003, -0.031], [-0.007, 0.015, -0.031], [-0.011, 0.014, -0.011], [0.015, 0.001, -0.011], [0.041, -0.004, 0.022], [-0.031, -0.002, -0.024], [0.015, -0.022, 0.003], [0.0, -0.001, 0.006], [0.019, 0.016, -0.011], [-0.023, -0.008, 0.027], [-0.021, 0.033, -0.006], [-0.008, -0.015, -0.013], [0.013, 0.022, -0.018]],
 "forces": [[-2.207, 1.002, -0.878], [1.849, -0.106, -0.651], [-0.373, 0.906, 1.137], [-1.48, 0.12, -1.173], [0.64, 2.255, -3.741], [-0.351, -2.73, 3.389], [-0.491, 0.318, 1.137], [0.052, -0.145, -0.126], [-0.414, 2.839, -0.878], [-2.219, -1.15, -2.037], [0.089, -0.326, 0.597], [0.92, 1.122, 0.556], [1.348, 0.142, 0.897], [-0.825, -0.951, -0.309], [0.249, -0.061, 0.659], [0.683, -0.715, -0.119], [0.222, -0.089, 0.234], [0.691, -0.218, 0.682], [-0.264, 0.028, 0.097], [1.165, -0.754, 0.53], [0.454, -0.167, 0.623], [0.794, -1.271, 0.086], [-0.002, -0.268, 0.065], [-0.205, 0.233, -0.446], [-0.489, -0.574, -0.084], [0.153, 0.815, -0.258], [0.008, -0.254, 0.012]],
 "work": [[0.061], [0.029], [0.021], [0.035], [0.032], [0.078], [0.026], [0.001], [0.078], [0.088], [0.004], [0.009], [0.019], [0.01], [0.008], [0.006], [0.003], [-0.001], [0.004], [0.024], [-0.006], [-0.001], [0.003], [0.005], [0.004], [0.005], [0.003]]}

Sum of the work: 0.546 eV. Energy above the relaxed shape: 0.544 eV

OCC[C@H]1N[C@@H]1CF:

{"atoms": ["O", "C", "C", "C", "N", "C", "C", "F", "H", "H", "H", "H", "H", "H", "H", "H", "H", "H"],
 "positions": [[-1.646, 1.558, 1.775], [-0.549, 0.692, 2.115], [0.533, 0.759, 1.039], [0.181, -0.441, 0.185], [-1.02, 0.018, -0.623], [0.263, 0.059, -1.257], [0.779, -0.941, -2.485], [0.05, -2.303, -1.905], [-1.79, 1.224, 0.83], [-0.209, 1.38, 3.202], [-0.812, -0.376, 2.538], [0.791, 1.604, 0.72], [1.621, 0.323, 1.692], [0.359, -1.385, 0.478], [-1.309, -0.923, -0.949], [0.644, 0.952, -1.7], [0.333, -0.902, -3.267], [1.561, -0.978, -2.572]],
 "displacements": [[0.024, 0.152, 0.055], [-0.041, -0.091, -0.115], [-0.051, 0.084, -0.137], [-0.053, -0.11, 0.071], [-0.048, 0.031, 0.075], [-0.089, 0.087, 0.066], [0.106, 0.158, -0.164], [-0.098, 0.011, -0.002], [-0.014, 0.126, 0.019], [-0.043, -0.011, 0.136], [-0.07, -0.161, -0.083], [0.065, -0.055, -0.005], [0.095, -0.061, 0.047], [0.025, -0.012, 0.088], [0.138, -0.041, -0.026], [-0.074, 0.0, -0.092], [0.099, -0.03, 0.026], [-0.19, 0.242, -0.145]],
 "forces": [[0.005, -2.301, -2.561], [0.738, 3.443, 5.304], [1.013, -11.095, 7.491], [0.763, 7.607, -3.778], [-0.233, -2.908, -0.596], [2.304, -2.848, -2.979], [-24.511, -0.728, 15.168], [2.216, 2.123, -1.441], [-0.464, 1.026, 1.488], [-0.364, -2.43, -2.881], [0.341, 1.945, -1.308], [1.394, 6.653, -3.161], [-2.854, 1.382, -1.786], [0.275, -3.026, 0.713], [-1.023, 0.74, 0.046], [0.216, 1.465, 1.238], [-5.739, 0.977, -9.235], [25.921, -2.027, -1.723]],
 "work": [[0.245], [0.477], [1.005], [0.573], [0.062], [0.325], [2.6], [0.095], [-0.082], [0.175], [0.114], [0.13], [0.22], [-0.053], [0.086], [0.065], [0.419], [2.583]]}

Sum of the work: 9.038 eV. Energy above the relaxed shape: 8.320 eV

C=C/C=C/C(=O)CCC(C)=O:

{"atoms": ["C", "C", "C", "C", "C", "O", "C", "C", "C", "C", "O", "H", "H", "H", "H", "H", "H", "H", "H", "H", "H", "H", "H"],
 "positions": [[-3.91, -2.031, 1.921], [-2.518, -2.164, 1.926], [-1.609, -1.112, 1.306], [-0.225, -1.16, 1.044], [0.508, -0.321, 0.509], [1.716, -0.509, 0.611], [-0.066, 1.008, -0.128], [1.09, 1.712, -0.829], [1.674, 1.099, -2.04], [3.194, 1.396, -2.337], [0.886, 0.257, -2.622], [-4.449, -2.733, 2.477], [-4.312, -1.126, 1.63], [-2.011, -2.888, 2.37], [-2.2, -0.328, 0.789], [0.281, -2.054, 1.576], [-0.83, 0.625, -0.966], [-0.583, 1.456, 0.728], [1.838, 2.103, -0.183], [0.534, 2.722, -1.167], [3.38, 0.927, -3.297], [3.751, 0.971, -1.659], [3.144, 2.3, -2.316]],
 "displacements": [[-0.118, -0.024, -0.091], [-0.059, -0.044, -0.026], [0.007, 0.038, 0.024], [0.054, 0.094, -0.163], [-0.089, -0.038, -0.02], [-0.085, -0.039, 0.115], [-0.054, 0.062, -0.011], [0.033, -0.065, -0.032], [0.017, 0.057, -0.058], [0.106, 0.042, -0.024], [-0.111, 0.0, 0.005], [-0.049, 0.012, -0.036], [-0.014, 0.043, 0.078], [-0.046, 0.079, -0.044], [-0.08, -0.021, -0.033], [0.043, 0.04, -0.081], [-0.075, 0.001, -0.119], [-0.049, -0.068, 0.08], [-0.009, 0.055, -0.085], [-0.093, 0.018, 0.016], [0.02, 0.019, -0.033], [0.035, 0.02, -0.141], [-0.103, -0.133, 0.024]],
 "forces": [[4.755, -0.815, 0.752], [-2.194, 4.96, -2.45], [-0.443, -0.368, -1.553], [-10.148, -11.13, 8.174], [6.603, 9.041, -5.204], [1.426, 0.69, -0.739], [-0.179, -3.508, -1.515], [-2.567, 3.998, -0.069], [-2.394, -4.474, -0.872], [-5.431, -8.814, -4.004], [3.554, 2.934, 0.941], [-1.003, -0.883, 0.373], [-1.02, 1.437, -0.886], [1.649, -3.535, 1.847], [0.493, -0.188, 0.511], [-0.618, 1.462, -1.107], [1.46, 1.139, 1.935], [0.234, 0.722, -0.684], [0.671, -0.058, 0.807], [1.381, -1.713, 0.192], [0.254, 0.453, -0.18], [2.796, -2.017, 3.845], [0.722, 10.666, -0.115]],
 "work": [[0.305], [0.013], [0.027], [1.463], [0.414], [0.117], [0.096], [0.171], [0.123], [0.425], [0.195], [-0.013], [-0.003], [0.218], [0.026], [-0.061], [0.169], [0.058], [0.039], [0.078], [-0.01], [0.242], [0.748]]}

Sum of the work: 4.839 eV. Energy above the relaxed shape: 4.495 eV

S/C=C/C=C/C=C/c1ccco1:

{"atoms": ["S", "C", "C", "C", "C", "C", "C", "C", "C", "C", "C", "O", "H", "H", "H", "H", "H", "H", "H", "H", "H", "H"],
 "positions": [[-2.917, -5.087, -2.343], [-2.41, -3.762, -1.295], [-1.532, -2.862, -1.538], [-1.225, -1.917, -0.621], [-0.373, -0.842, -0.772], [0.041, 0.139, 0.069], [0.918, 1.069, -0.097], [1.345, 2.136, 0.898], [2.222, 3.296, 0.641], [2.03, 3.849, 1.974], [1.231, 3.297, 2.755], [0.718, 2.247, 2.054], [-2.014, -4.845, -3.246], [-3.111, -3.919, -0.351], [-0.959, -2.757, -2.475], [-1.556, -2.01, 0.371], [0.228, -0.821, -1.818], [-0.57, 0.049, 1.103], [1.47, 1.183, -1.086], [2.783, 3.406, -0.11], [2.773, 4.749, 2.233], [0.852, 3.298, 3.774]],
 "displacements": [[-0.036, 0.066, 0.013], [-0.008, 0.103, -0.016], [-0.02, 0.027, -0.012], [-0.042, -0.053, -0.055], [-0.08, 0.036, 0.033], [0.001, -0.011, -0.079], [-0.018, -0.056, 0.007], [0.045, -0.033, 0.083], [0.046, 0.087, -0.066], [-0.088, -0.071, 0.029], [0.015, 0.039, 0.043], [0.012, 0.056, 0.011], [0.081, -0.045, 0.135], [-0.196, -0.007, -0.024], [0.045, 0.096, 0.009], [0.132, -0.112, -0.024], [0.019, 0.024, -0.051], [-0.11, -0.079, -0.006], [0.028, 0.026, -0.024], [0.003, -0.03, 0.043], [0.103, -0.049, 0.005], [0.013, -0.115, 0.069]],
 "forces": [[-0.314, 0.136, 0.584], [-4.97, -4.54, 1.856], [2.343, 1.063, -2.846], [2.386, 4.359, 2.525], [0.967, -3.191, -6.041], [-3.849, -1.077, 5.817], [3.806, 4.111, -0.571], [0.826, 1.11, -4.089], [-7.904, -5.317, 8.728], [9.188, 8.381, -4.005], [-4.527, -3.702, 3.278], [-0.986, -2.031, 0.441], [0.683, 0.016, -0.974], [2.018, 1.102, -1.65], [-0.598, -0.543, 0.208], [-1.043, -0.252, 1.234], [-1.538, -0.023, 2.005], [1.637, 0.637, -1.969], [-0.771, -0.3, 1.332], [4.286, 1.318, -5.266], [-2.112, -1.9, -0.15], [0.474, 0.642, -0.447]],
 "work": [[-0.014], [0.229], [-0.008], [0.235], [0.196], [0.226], [0.151], [0.169], [0.701], [0.76], [0.036], [0.06], [0.038], [0.182], [0.039], [0.07], [0.066], [0.109], [0.031], [0.127], [0.063], [0.049]]}

Sum of the work: 3.514 eV. Energy above the relaxed shape: 3.513 eV

COC(=O)BCB(O)O:

{"atoms": ["C", "O", "C", "O", "B", "C", "B", "O", "O", "H", "H", "H", "H", "H", "H", "H", "H"],
 "positions": [[0.112, -1.534, -2.896], [0.512, -0.357, -2.238], [-0.021, -0.214, -0.947], [-0.905, -1.032, -0.611], [0.505, 1.049, -0.087], [0.968, 0.731, 1.35], [-0.391, 0.749, 2.115], [-0.412, 1.565, 3.297], [-1.417, 0.004, 1.895], [0.728, -1.459, -3.766], [-0.859, -1.498, -3.126], [0.331, -2.415, -2.359], [0.33, 2.065, -0.561], [1.564, 1.564, 1.681], [1.403, -0.129, 1.431], [-1.178, 1.452, 3.844], [-1.281, -0.62, 1.099]],
 "displacements": [[-0.053, -0.009, 0.027], [-0.037, 0.003, -0.064], [0.019, 0.012, 0.037], [-0.031, -0.012, -0.033], [0.058, 0.011, 0.059], [0.021, -0.078, 0.068], [-0.026, -0.002, -0.092], [-0.018, -0.007, 0.005], [-0.003, 0.074, -0.073], [-0.04, 0.042, 0.056], [0.034, -0.017, 0.039], [-0.033, 0.01, -0.013], [0.041, -0.051, 0.06], [-0.017, -0.035, 0.008], [-0.017, 0.038, 0.017], [0.032, -0.007, 0.057], [0.057, -0.051, -0.039]],
 "forces": [[3.223, 0.56, -0.284], [-0.219, 1.24, 3.209], [-1.124, -1.618, -1.99], [1.712, 1.558, 0.177], [-0.11, -2.304, 0.311], [-2.072, 5.808, -2.176], [1.408, 2.388, 3.899], [0.853, -0.561, -1.95], [-1.906, -2.997, -2.25], [0.095, -0.515, -0.776], [-3.766, 0.07, -0.901], [0.297, -0.865, 0.774], [-0.088, 1.365, -0.426], [0.284, 0.051, 0.56], [2.521, -5.17, 0.654], [-0.569, -0.198, 0.02], [-0.537, 1.187, 1.149]],
 "work": [[0.092], [0.097], [0.057], [0.039], [0.007], [0.322], [0.2], [0.011], [0.026], [0.034], [0.082], [0.014], [0.049], [0.001], [0.114], [0.008], [0.068]]}

Sum of the work: 1.221 eV. Energy above the relaxed shape: 1.166 eV

N#C/C=C\OCC=O:

{"atoms": ["N", "C", "C", "C", "O", "C", "C", "O", "H", "H", "H", "H", "H"],
 "positions": [[1.837, 1.684, -0.209], [0.653, 1.678, -0.138], [-0.715, 1.486, -0.143], [-1.395, 0.175, 0.252], [-1.007, -0.701, 0.646], [0.346, -1.259, 0.659], [0.841, -1.286, -0.842], [0.202, -1.04, -1.813], [-1.254, 2.437, -0.031], [-2.553, 0.434, 0.267], [1.006, -0.385, 1.308], [0.452, -2.054, 0.98], [1.999, -1.295, -0.899]],
 "displacements": [[0.009, -0.083, -0.072], [-0.024, 0.027, -0.083], [0.021, -0.044, -0.184], [0.048, -0.247, -0.07], [0.049, 0.123, 0.033], [0.03, -0.103, 0.11], [0.0, -0.08, 0.029], [0.059, 0.04, 0.028], [0.05, 0.01, 0.119], [-0.032, -0.055, -0.083], [0.078, 0.095, 0.161], [0.051, 0.102, 0.005], [0.073, 0.088, 0.047]],
 "forces": [[-1.769, 0.178, 0.26], [3.101, -0.764, -0.442], [-2.36, -2.269, 1.424], [-11.306, 32.488, -11.771], [11.131, -29.198, 11.531], [0.596, 17.418, -6.007], [2.651, 1.482, 1.196], [-0.958, -0.496, -0.019], [-0.469, -0.953, -0.49], [1.902, -1.117, -0.03], [-1.587, -2.657, -2.077], [0.463, -13.609, 6.256], [-1.396, -0.504, 0.17]],
 "work": [[0.025], [0.029], [0.106], [3.872], [1.333], [1.218], [0.042], [0.038], [0.046], [-0.002], [0.355], [0.667], [0.069]]}

Sum of the work: 7.798 eV. Energy above the relaxed shape: 6.653 eV